A distorted molecule: calculated positions (Å), relaxed positions (Å), forces (kcal/mol/Å, ±0.2) and work on the way back, half of force times distance (kcal/mol); atoms in the order of the SMILES, hydrogens last

C=CC[C@H](F)B(O)O

{"atoms": ["C", "C", "C", "C", "F", "B", "O", "O", "H", "H", "H", "H", "H", "H", "H", "H"],
 "positions": [[-0.197, -2.261, 0.963], [0.487, -1.36, 0.166], [-0.208, -0.59, -0.911], [-0.701, 0.773, -0.461], [-1.255, 1.425, -1.565], [0.431, 1.705, 0.216], [1.044, 1.422, 1.379], [0.759, 2.853, -0.392], [-1.186, -2.465, 0.843], [0.344, -2.768, 1.766], [1.527, -1.223, 0.341], [0.486, -0.445, -1.792], [-1.088, -1.159, -1.341], [-1.52, 0.6, 0.272], [0.773, 0.579, 1.766], [0.245, 3.008, -1.216]],
 "relaxed_positions": [[-0.151, -2.257, 0.96], [0.474, -1.382, 0.172], [-0.205, -0.61, -0.923], [-0.692, 0.754, -0.438], [-1.257, 1.42, -1.548], [0.417, 1.708, 0.199], [1.046, 1.419, 1.366], [0.758, 2.858, -0.425], [-1.202, -2.48, 0.827], [0.373, -2.781, 1.746], [1.529, -1.189, 0.328], [0.483, -0.453, -1.756], [-1.062, -1.167, -1.301], [-1.513, 0.597, 0.268], [0.765, 0.586, 1.748], [0.236, 2.978, -1.223]],
 "forces": [[97.2, 43.3, -11.0], [-53.5, -43.0, 29.5], [-0.5, -11.7, -45.5], [1.8, -4.2, 26.0], [-0.6, 2.9, -1.8], [-19.8, -5.0, -14.1], [2.7, -14.5, 14.8], [-5.8, 18.9, -27.0], [-59.8, -10.5, -9.3], [-5.5, 2.0, -7.2], [14.8, 5.4, 0.8], [-13.7, -1.2, 21.2], [21.0, 10.8, 15.1], [7.0, 4.4, -9.8], [2.4, 9.3, -4.8], [12.5, -6.9, 23.0]],
 "work": [[2.3], [0.9], [0.4], [0.3], [0.0], [0.3], [-0.1], [0.5], [0.6], [0.0], [0.1], [0.4], [0.5], [0.0], [0.1], [0.0]]}

Sum of the work: 6.4 kcal/mol. Energy above the relaxed shape: 6.3 kcal/mol